# Calculated isomers of C19H24N4O (isolated molecules, 298.15 K, from a machine-learned potential, ±4 kJ/mol)

isomer,ΔH relative to the lowest isomer listed (kJ/mol)
CC(C)(CNC(=O)c1c2c(cc3ccncc13)NC2)[C@@H]1CCCN1,91.8
NC(=O)[C@@]12NCCC[C@@H]1CCC[C@@H]2/C=N/c1cccc2c[nH]cc12,0.0